Calculated geometry of COC(=S)CCC(C)=O, C6H10O2S (gas phase, Å, at the energy minimum):

19
COC(=S)CCC(C)=O
O -0.948 1.173 1.610
H 2.225 -0.267 0.012
C -0.007 -3.494 -0.175
S -0.843 -0.938 -1.361
H 1.179 -0.203 1.419
C 0.337 -1.155 -0.255
C 1.201 -0.073 0.337
C -1.313 2.820 -0.073
H 0.109 -3.630 -1.247
O 0.698 -2.327 0.255
H -2.167 3.112 0.529
H -0.663 3.677 -0.251
C 0.776 1.332 -0.028
H 1.518 2.046 0.342
H 0.716 1.463 -1.108
H -1.649 2.459 -1.046
H -1.064 -3.398 0.060
C -0.549 1.717 0.604
H 0.443 -4.314 0.374

Rotational constants (GHz): 2.584, 0.817, 0.743